## Geometry (computed, isolated molecules, Å, at the energy minimum)

28
C8H10ClFN2O4S2
H -2.6732 1.0992 0.8788
H -0.9846 0.2944 2.8802
N 1.1688 -1.3820 -2.2898
F -0.4533 1.7344 -2.8788
C 0.8577 -0.1271 -2.0169
O 1.0963 -1.7407 2.4416
H 2.4832 1.2775 1.2655
H -1.9204 -1.6879 -0.0390
C -0.0068 0.4944 -2.9551
S 1.2087 -0.3148 2.4918
O 1.1864 1.7086 -0.5564
C 2.4061 0.1936 1.2505
C 1.3693 0.5447 -0.7985
H -1.3034 1.8440 0.0124
H -0.1167 1.4994 1.9013
S 0.4412 -1.8561 -3.6733
C -0.3421 0.4374 1.9976
O 1.6167 0.3431 3.6984
C -1.5549 -1.3579 0.9317
N -0.8934 -0.0681 0.7633
H -2.4091 -1.2860 1.6201
Cl -1.3508 -0.0436 -5.2873
H -0.8526 -2.0915 1.3117
H 3.3327 -0.2789 1.5670
C -0.3395 -0.3674 -3.9646
H -2.2142 0.5265 -0.7337
O 2.0719 -0.3040 -0.0270
C -1.8239 0.9088 0.2084

Structure: CN(C)CS(=O)(=O)COC(=O)c1nsc(Cl)c1F

18
C4H8FNO4
C -1.5727 -0.3537 -0.6247
H 0.6584 0.5407 -1.9082
H -2.1894 0.4764 -0.9638
O 2.7329 1.3916 -1.1023
H -2.1237 -0.9351 0.1112
H -0.3134 -1.4405 2.0305
H 1.0603 -2.4098 1.4592
N 1.7329 1.5402 -0.4326
O 1.7010 2.0697 0.6768
H -0.4997 -2.5325 0.6285
C -0.2899 0.1753 0.0033
H 0.0092 1.4142 1.4283
O 0.6392 -0.8278 0.2895
H -0.1535 1.9721 -1.1871
C 0.4314 1.0767 -0.9946
C 0.1781 -1.8581 1.1531
O -0.7269 0.8581 1.1374
F -1.2740 -1.1575 -1.7045

Structure: CO[C@](O)(CF)C[N+](=O)[O-]

27
C13H13N
H 3.1817 5.8630 -0.5075
H -2.7319 -1.8144 3.1824
C 1.7375 2.4734 -0.2851
C 2.7638 4.8897 -0.4479
H -0.9183 -1.8948 -1.4151
H -1.1422 1.0077 -0.7283
C 2.2815 3.7829 -0.3807
C -0.7582 -1.0235 0.5372
C -1.2751 -1.0070 1.8302
H 1.4550 0.1051 -2.3896
C -2.3438 -1.8290 2.1739
C 0.4794 2.2073 -0.6914
H 2.6986 -1.2569 -2.1988
C -1.3278 -1.8705 -0.4139
C 1.4875 -0.8693 -0.5280
H 1.9486 -1.6372 0.0832
H 2.3745 1.6915 0.1040
C 0.3815 -0.1047 0.1544
C -2.9090 -2.6685 1.2211
H -3.7384 -3.3085 1.4864
H 0.7933 0.3194 1.0801
C 1.9010 -0.6644 -1.7752
N -0.1407 0.9823 -0.6584
C -2.4015 -2.6852 -0.0745
H -0.8373 -0.3499 2.5706
H -2.8360 -3.3394 -0.8172
H -0.1239 3.0008 -1.1118

Structure: C#C/C=C/N[C@H](C=C)c1ccccc1

37
C11H17BrN6OS
H -0.3057 -1.8261 3.3245
H 1.8217 1.6867 1.1900
Br -2.8127 -3.5036 -3.1077
H 2.3193 0.1774 0.4433
C -0.6730 1.2805 -3.2169
C 2.6184 0.4149 3.4729
C -1.8481 -2.0014 -3.5893
N -1.1058 -1.9247 -4.7071
O 1.3202 0.1072 -1.7253
N -1.8170 -0.8988 -2.8533
C 0.4063 0.6436 -1.1273
C 0.2048 0.5327 0.3712
H -1.4689 -0.7183 4.0331
H 1.6756 -1.1200 2.3253
C 1.5739 -0.0392 2.4445
N 0.4766 1.7521 -3.8948
C 0.3566 0.1887 3.3514
H 0.3536 1.6815 -4.8949
H -1.2486 -0.9402 -0.2280
N -0.5758 -0.7200 -4.6820
H -2.1974 -1.5416 1.8191
S 1.4325 0.1076 4.8421
N -0.5567 1.3595 -1.7946
H 2.8500 1.4766 3.3989
C 1.5614 0.6307 1.0832
H 1.2796 1.1984 -3.6226
H -0.0324 1.2065 3.2537
H 3.5345 -0.1652 3.5314
C -0.7476 -0.8321 3.2211
H -1.5438 1.8584 -3.5176
C -0.5938 -0.7673 0.6292
H -2.0606 0.2003 1.8601
H -1.3827 1.6160 -1.2851
H -0.4279 1.3680 0.6873
N -1.0024 -0.1472 -3.5790
C -1.4762 -0.7249 1.8817
H 0.0920 -1.6166 0.6616

Structure: N[C@H](NC(=O)[C@H]1CCC[C@H]2SC[C@@H]2C1)n1nnc(Br)n1

30
C12H9ClFN3O4
H -2.5328 -0.4733 -0.6755
O 0.6533 -3.1926 2.4011
C -1.1342 1.9505 -1.7086
H -1.1229 -1.2615 -1.3813
N -1.0161 3.1555 -2.2195
C 0.3319 2.4695 0.0880
C -0.5003 1.5039 -0.5085
O -0.0676 -1.2258 1.8970
O -0.2497 0.1705 -3.4969
C 0.9013 -2.1376 1.6441
C 0.9332 0.9442 1.8190
N -1.6460 0.2739 -3.4580
H -0.1121 -0.4081 -4.2501
N -0.2402 4.0880 -1.6094
C 0.0812 -0.0214 1.2357
C -0.6464 0.2191 0.0912
C 0.4043 3.7447 -0.5262
C 1.0577 2.1840 1.2591
H 2.6000 -3.9108 2.4713
H -1.6389 -1.6609 0.2603
C -1.9958 1.0961 -2.5646
H 1.2831 -5.0324 2.9180
H 1.5760 -4.6177 1.2056
C -1.5373 -0.8556 -0.4597
C 1.5996 -4.2580 2.2304
H 1.6986 2.9292 1.7070
O 1.7988 -1.9954 0.8649
F -3.3035 1.2633 -2.3956
H 1.0231 4.5162 -0.0842
Cl 1.8018 0.5422 3.2455

Structure: COC(=O)Oc1c(Cl)cc2cnnc(/C(F)=N\O)c2c1C

12
C3H6FNS
H 1.0702 -1.0398 0.6979
C 0.9761 -0.8151 -1.5035
H 0.2348 -0.7429 -2.2853
H -0.6518 0.2694 2.3539
H -0.8254 1.6013 1.1773
C -1.2304 0.6522 1.5167
C 0.4857 -0.6375 -0.1190
F 0.3472 1.4203 -1.3084
N 1.2514 0.4478 -0.8049
H 1.8521 -1.4101 -1.7121
H -2.2629 0.7870 1.8293
S -1.2470 -0.5326 0.1581

Structure: CS[C@H]1C[N@@]1F